Bonds broken and formed (calculated, gas phase, 298.15 K, bond dissociation enthalpies in kJ/mol, from a machine-learned potential, ±3 kJ/mol)

CC(=O)Nc1cc([N+](=O)[O-])oc1C(C)C + hydrogen fluoride, F -> CC(C)F + CC(=O)Nc1coc([N+](=O)[O-])c1: ΔH 48 kJ/mol
  broken: C-C in CC(=O)Nc1cc([N+](=O)[O-])oc1C(C)C 470, F-H in hydrogen fluoride, F 570
  formed: C-F in CC(C)F 482, C-H in CC(=O)Nc1coc([N+](=O)[O-])c1 510

CC(=O)Nc1oc(C(=O)O)cc1N(C)C + hydrogen bromide, Br -> CC(=O)Br + CN(C)c1cc(C(=O)O)oc1N: ΔH 37 kJ/mol
  broken: C-N in CC(=O)Nc1oc(C(=O)O)cc1N(C)C 264, Br-H in hydrogen bromide, Br 365
  formed: C-Br in CC(=O)Br 290, N-H in CN(C)c1cc(C(=O)O)oc1N 302